Enthalpies of isomers of C15H23F4N3O2 (computed, isolated molecules, 298.15 K, ±0.015 eV)

isomer: ΔH relative to the lowest isomer listed (eV)
O=C(O[C@@H]1CNC[C@@H]2CCNC[C@H]21)[C@@H]1C[C@H](F)N[C@@H](C(F)(F)F)C1: 0.269
O=C(O[C@@H]1CNC[C@H]2CCNC[C@@H]21)[C@@H]1C[C@@H](F)N[C@@H](C(F)(F)F)C1: 0.000
O=C(O[C@@H]1CNC[C@@H]2CCNC[C@@H]21)[C@H]1C[C@@H](F)N[C@@H](C(F)(F)F)C1: 0.290
O=C(O[C@@H]1CNC[C@@H]2CCNC[C@@H]21)[C@H]1C[C@@H](C(F)(F)F)N[C@@H](F)C1: 0.508